## Computed conformers (gas phase, atoms numbered as in the SMILES, hydrogens last, from a machine-learned potential, ±0.4 kJ/mol)

### COCC(=S)OC[SiH3]

conformer: shape | ΔE (kJ/mol)
- 1: C1-O2-C3-C4 -68°; O2-C3-C4-S5 142°; C3-C4-O6-C7 -179°; C4-O6-C7-Si8 179° | 0.0
- 2: C1-O2-C3-C4 70°; O2-C3-C4-S5 -151°; C3-C4-O6-C7 177°; C4-O6-C7-Si8 -84° | 1.2
- 3: C1-O2-C3-C4 -70°; O2-C3-C4-S5 152°; C3-C4-O6-C7 -178°; C4-O6-C7-Si8 89° | 1.2
- 4: C1-O2-C3-C4 -68°; O2-C3-C4-S5 140°; C3-C4-O6-C7 180°; C4-O6-C7-Si8 -89° | 1.3
- 5: C1-O2-C3-C4 179°; O2-C3-C4-S5 147°; C3-C4-O6-C7 -179°; C4-O6-C7-Si8 -178° | 4.7

### C=C/C(O)=C/C(=O)CN

- 1: C1-C2-C3-O4 0°; C2-C3-O4-H13 -180°; C3-C5-C6-O7 0°; C5-C6-C8-N9 -180°; C6-C8-N9-H17 58°; hydrogen bond O4-H···O7 1.67 Å | 0.0
- 2: C1-C2-C3-O4 1°; C2-C3-O4-H13 -180°; C3-C5-C6-O7 0°; C5-C6-C8-N9 165°; C6-C8-N9-H17 31°; hydrogen bond O4-H···O7 1.68 Å | 3.7
- 3: C1-C2-C3-O4 -1°; C2-C3-O4-H13 180°; C3-C5-C6-O7 0°; C5-C6-C8-N9 22°; C6-C8-N9-H17 -166°; hydrogen bond O4-H···O7 1.65 Å | 5.6
- 4: C1-C2-C3-O4 -162°; C2-C3-O4-H13 -180°; C3-C5-C6-O7 0°; C5-C6-C8-N9 178°; C6-C8-N9-H17 53°; hydrogen bond O4-H···O7 1.65 Å | 9.5
- 5: C1-C2-C3-O4 164°; C2-C3-O4-H13 180°; C3-C5-C6-O7 1°; C5-C6-C8-N9 -163°; C6-C8-N9-H17 -150°; hydrogen bond O4-H···O7 1.66 Å | 13.2

### C=C/C(O)=C\C(=O)CN

- 1: C1-C2-C3-O4 0°; C2-C3-O4-H13 180°; C3-C5-C6-O7 1°; C5-C6-C8-N9 179°; C6-C8-N9-H17 -58° | 0.0
- 2: C1-C2-C3-O4 12°; C2-C3-O4-H13 11°; C3-C5-C6-O7 2°; C5-C6-C8-N9 -180°; C6-C8-N9-H17 -57° | 3.9
- 3: C1-C2-C3-O4 -1°; C2-C3-O4-H13 180°; C3-C5-C6-O7 0°; C5-C6-C8-N9 35°; C6-C8-N9-H17 74° | 6.4
- 4: C1-C2-C3-O4 11°; C2-C3-O4-H13 11°; C3-C5-C6-O7 1°; C5-C6-C8-N9 -170°; C6-C8-N9-H17 -20°; hydrogen bond N9-H···O7 2.15 Å | 6.9

### CO[C@@H]1C[C@@H]2[C@@H](CN[C@@H]3[C@@H](C#N)[C@H](NN)CC[C@@H]23)[C@@H](F)C1

- 1: C1-O2-C3-C4 -76°; C10-C13-N14-N15 68°; C13-N14-N15-H37 84° | 0.0
- 2: C1-O2-C3-C4 -171°; C10-C13-N14-N15 -52°; C13-N14-N15-H37 97° | 2.3
- 3: C1-O2-C3-C4 -163°; C10-C13-N14-N15 179°; C13-N14-N15-H37 -85° | 7.7
- 4: C1-O2-C3-C4 60°; C10-C13-N14-N15 69°; C13-N14-N15-H37 85° | 9.7
- 5: C1-O2-C3-C4 -79°; C10-C13-N14-N15 -58°; C13-N14-N15-H37 -83° | 13.1

### CO[C@@H]1C[C@@H]2[C@@H]3CC[C@H](NN)[C@@H](C#N)[C@H]3NC[C@@H]2[C@@H](F)C1

- 1: C1-O2-C3-C4 -76°; C8-C9-N10-N11 -60°; C9-N10-N11-H36 91° | 0.0
- 2: C1-O2-C3-C4 -76°; C8-C9-N10-N11 150°; C9-N10-N11-H36 84° | 13.6
- 3: C1-O2-C3-C4 -78°; C8-C9-N10-N11 67°; C9-N10-N11-H36 -83° | 14.3
- 4: C1-O2-C3-C4 -163°; C8-C9-N10-N11 -71°; C9-N10-N11-H36 -39° | 18.4
- 5: C1-O2-C3-C4 -78°; C8-C9-N10-N11 -72°; C9-N10-N11-H36 -39° | 18.4

### CCOCOc1cccc2c(S)cccc12

- 1: C1-C2-O3-C4 176°; C2-O3-C4-O5 66°; O3-C4-O5-C6 73°; C4-O5-C6-C7 -11°; C10-C11-S12-H27 -52° | 0.0
- 2: C1-C2-O3-C4 175°; C2-O3-C4-O5 66°; O3-C4-O5-C6 74°; C4-O5-C6-C7 -12°; C10-C11-S12-H27 53° | 0.1
- 3: C1-C2-O3-C4 95°; C2-O3-C4-O5 -66°; O3-C4-O5-C6 -71°; C4-O5-C6-C7 8°; C10-C11-S12-H27 52° | 3.4
- 4: C1-C2-O3-C4 78°; C2-O3-C4-O5 65°; O3-C4-O5-C6 73°; C4-O5-C6-C7 -12°; C10-C11-S12-H27 51° | 5.2
- 5: C1-C2-O3-C4 -76°; C2-O3-C4-O5 -69°; O3-C4-O5-C6 174°; C4-O5-C6-C7 9°; C10-C11-S12-H27 -53° | 13.6